## Electron affinities of radicals, computed (isolated molecules, 298.15 K, ±2 kJ/mol)

radical: anion | electron affinity (kJ/mol)
CC(C)C[N]CC1CC1: CC(C)C[N-]CC1CC1 | 84.5